Calculated heats of reaction (isolated molecules, 298.15 K, from a machine-learned potential, ±0.7 kcal/mol):

| reaction | type | heat of reaction (kcal/mol) | ΔG (kcal/mol) |
| --- | --- | --- | --- |
| N#Cc1nc[nH]n1 + O -> NC(=O)c1nc[nH]n1 | addition of water to the C≡N bond | -22.2 | -11.2 |
| N#Cc1nc[nH]n1 + ClCl -> N#Cc1n[nH]c(Cl)n1 + Cl | chlorination of the aromatic ring | -25.2 | -24.7 |
| N#Cc1nc[nH]n1 + O[N+](=O)[O-] -> N#Cc1n[nH]c([N+](=O)[O-])n1 + O | nitration of the aromatic ring with nitric acid | -19.1 | -17.8 |
| O=[N+]([O-])c1cncc(Br)c1 + ClCl -> O=[N+]([O-])c1cncc(Br)c1Cl + Cl | chlorination of the aromatic ring | -21.1 | -20.5 |
| O=[N+]([O-])c1cncc(Br)c1 + 3 [H][H] -> Nc1cncc(Br)c1 + 2 O | reduction of the nitro group with hydrogen | -113.1 | -109.9 |
| O=[N+]([O-])c1cncc(Br)c1 + Cl -> O=[N+]([O-])c1cncc(Cl)c1 + Br | exchange of bromine for chlorine | 1.2 | 1.1 |
| O=[N+]([O-])c1cncc(Br)c1 + ClCl -> O=[N+]([O-])c1cc(Br)cnc1Cl + Cl | chlorination of the aromatic ring | -23.5 | -23.1 |
| O=[N+]([O-])c1cncc(Br)c1 + O[N+](=O)[O-] -> O=[N+]([O-])c1cncc(Br)c1[N+](=O)[O-] + O | nitration of the aromatic ring with nitric acid | -14.8 | -13.3 |
| O=[N+]([O-])c1cncc(Br)c1 + O[N+](=O)[O-] -> O=[N+]([O-])c1cc(Br)cnc1[N+](=O)[O-] + O | nitration of the aromatic ring with nitric acid | -18.3 | -16.9 |
| C=Cc1ccc(C(=O)O)nc1 + O[N+](=O)[O-] -> C=Cc1cnc(C(=O)O)c([N+](=O)[O-])c1 + O | nitration of the aromatic ring with nitric acid | -19.0 | -17.8 |
| C=Cc1ccc(C(=O)O)nc1 + ClCl -> C=Cc1cnc(C(=O)O)c(Cl)c1 + Cl | chlorination of the aromatic ring | -23.1 | -22.7 |
| C=Cc1ccc(C(=O)O)nc1 + Cl -> O=C(O)c1ccc(CCCl)cn1 | addition of hydrogen chloride to the C=C bond | -12.4 | -1.6 |
| C=Cc1ccc(C(=O)O)nc1 + BrBr -> O=C(O)c1ccc(C(Br)CBr)cn1 | addition of bromine to the C=C bond | -24.8 | -13.1 |
| C=Cc1ccc(C(=O)O)nc1 + O -> O=C(O)c1ccc(CCO)cn1 | addition of water to the C=C bond | -7.2 | 4.0 |
| C=Cc1ccc(C(=O)O)nc1 + CN -> C=Cc1ccc(C(=O)NC)nc1 + O | condensation of the acid with methylamine | -9.5 | -9.2 |
| C=Cc1ccc(C(=O)O)nc1 + Br -> O=C(O)c1ccc(CCBr)cn1 | addition of hydrogen bromide to the C=C bond | -14.6 | -3.5 |
| C=Cc1ccc(C(=O)O)nc1 + O[N+](=O)[O-] -> C=Cc1ccc(C(=O)O)nc1[N+](=O)[O-] + O | nitration of the aromatic ring with nitric acid | -23.7 | -22.4 |